**Calculated geometry of CC(=O)N[C@@H]1C[C@@H]2CCN[C@@H]2[C@@H]1CC[C@H]1CCNCNC1, C16H30N4O (isolated molecules, Å, at the energy minimum)**

Rotational constants (GHz): 0.570, 0.160, 0.153

51
C16H30N4O
C -2.10 2.51 0.34
C -1.11 1.83 1.26
O -1.47 1.27 2.28
N 0.18 1.90 0.86
C 1.25 1.20 1.54
C 2.39 2.13 1.98
C 3.30 2.29 0.75
C 3.09 3.58 -0.06
C 2.96 3.09 -1.49
N 2.21 1.85 -1.30
C 2.90 1.14 -0.21
C 1.97 0.22 0.59
C 1.06 -0.67 -0.25
C 0.15 -1.55 0.60
C -0.94 -2.26 -0.21
C -1.47 -3.46 0.59
C -2.84 -4.00 0.19
N -3.18 -3.99 -1.23
C -3.67 -2.73 -1.73
N -2.78 -1.58 -1.82
C -2.04 -1.26 -0.61
H -2.86 1.79 0.06
H -2.60 3.31 0.90
H -1.64 2.93 -0.55
H 0.39 2.23 -0.08
H 0.79 0.70 2.39
H 2.93 1.64 2.79
H 2.01 3.08 2.36
H 4.35 2.20 1.04
H 3.90 4.30 0.07
H 2.16 4.07 0.25
H 2.41 3.77 -2.14
H 3.95 2.91 -1.93
H 2.18 1.29 -2.14
H 3.78 0.60 -0.58
H 2.61 -0.41 1.22
H 1.68 -1.30 -0.90
H 0.46 -0.03 -0.90
H -0.33 -0.96 1.38
H 0.77 -2.30 1.11
H -0.50 -2.62 -1.14
H -0.72 -4.26 0.52
H -1.51 -3.18 1.65
H -2.94 -5.01 0.57
H -3.62 -3.41 0.69
H -2.42 -4.35 -1.79
H -4.50 -2.44 -1.09
H -4.07 -2.89 -2.73
H -2.12 -1.72 -2.58
H -2.76 -1.15 0.21
H -1.59 -0.28 -0.75